**Isomers, computed (gas phase, 298.15 K)**

C13H19N (±0.01 eV)

isomer	relative enthalpy (eV)
N#C[C@H]1CC[C@@H](C2CC2)[C@@H](C2CC2)C1	0.080
N#C[C@H]1CC[C@H](C2CC2)[C@H](C2CC2)C1	0.050
N#C[C@H]1CC[C@H](C2CC2)[C@@H](C2CC2)C1	0.011
N#C[C@H]1CC[C@@H](C2CC2)[C@H](C2CC2)C1	0.000

C8H14N2O2 (±0.02 eV)

isomer	relative enthalpy (eV)
CC(=O)[C@H](N)C(=O)NCC1CC1	1.057
CC(C)(C)COC(=O)[C@H](N)C#N	0.703
C=CCN(C)C(=O)CNC(C)=O	0.657
CC(=O)[C@H]1CCC[C@H](C(N)=O)N1	0.000

C6H9NO4 (±0.009 eV)

isomer	relative enthalpy (eV)
C/N=C(/CCC(=O)O)C(=O)O	0.149
C/N=C(\CCC(=O)O)C(=O)O	0.000

C12H14O2 (±0.01 eV)

isomer	relative enthalpy (eV)
C[C@H]1COC(=O)[C@H]1Cc1ccccc1	0.066
C[C@H]1COC(=O)[C@@H]1Cc1ccccc1	0.000

C5H3FN6S2 (±0.01 eV)

isomer	relative enthalpy (eV)
Nc1nsc(F)c1/N=C\c1nnsn1	0.145
Nc1nsc(F)c1/N=C/c1nnsn1	0.000

C13H18N2O2S (±0.012 eV)

isomer	relative enthalpy (eV)
N#C[C@H]1C[C@H]2CCS[C@@H]2[C@H]1C(=O)N[C@@H]1CCCO1	0.410
N#C[C@H]1C[C@H]2CCS[C@@H]2[C@@H]1C(=O)N[C@@H]1CCCO1	0.356
N#C[C@H]1C[C@H]2CCS[C@H]2[C@H]1C(=O)N[C@@H]1CCCO1	0.142
N#C[C@H]1C[C@H]2CCS[C@H]2[C@@H]1C(=O)N[C@@H]1CCCO1	0.000

C9H13NO4S2 (±0.03 eV)

isomer	relative enthalpy (eV)
CS(=O)(=O)CNc1cccc(S(C)(=O)=O)c1	0.312
CCNS(=O)(=O)c1cccc(S(C)(=O)=O)c1	0.208
Cc1cccc(S(=O)(=O)NCS(C)(=O)=O)c1	0.109
CS(=O)(=O)CS(=O)(=O)NCc1ccccc1	0.070
CS(=O)(=O)CNS(=O)(=O)Cc1ccccc1	0.000

C9H8BNO2 (±0.01 eV)

isomer	relative enthalpy (eV)
N#Cc1ccc(/C=C\B(O)O)cc1	0.123
N#Cc1ccc(/C=C/B(O)O)cc1	0.000